# Calculated geometry (isolated molecules, Å, at the energy minimum)

## COC(=O)c1cc2c(cc1O)N[C@@H](C)N(CCO)[C@H]2S(N)(=O)=O, C13H19N3O6S

42
COC(=O)c1cc2c(cc1O)N[C@@H](C)N(CCO)[C@H]2S(N)(=O)=O
H 2.52 1.68 -0.72
H -1.36 1.49 1.03
H 3.47 0.62 -1.76
H 2.67 -0.80 0.04
C 2.09 -1.15 -0.83
O -0.63 0.90 -3.41
O -2.71 1.73 2.99
O 1.18 2.88 -2.67
C -1.05 0.48 1.22
H 0.42 2.45 -3.07
H 1.41 -2.94 -0.08
H 3.80 -1.33 -2.15
N 1.03 -2.05 -0.37
H 3.43 -2.78 -1.23
O -2.31 0.67 -1.60
C -3.61 2.39 3.89
H -0.02 -3.20 1.86
H 0.27 1.57 -0.85
H 2.18 1.40 -3.74
N 1.50 0.00 -1.52
S -1.08 0.28 -2.21
C 2.28 2.00 -2.83
C 2.99 -1.94 -1.76
H -3.71 3.40 3.51
C 0.18 -1.48 0.57
C -1.54 -0.19 2.34
C -2.45 0.46 3.29
H -0.30 -1.68 -2.85
C -0.31 -2.17 1.67
O -2.93 -0.09 4.26
H -1.53 -1.83 -1.73
O -1.62 -2.25 3.60
C 2.49 1.08 -1.64
N -1.19 -1.32 -2.53
H 3.17 2.62 -2.92
H -4.57 1.88 3.89
C 0.24 0.49 -0.96
H -3.21 2.40 4.90
H 2.41 -2.32 -2.60
H -2.21 -1.66 4.11
C -0.20 -0.15 0.33
C -1.18 -1.54 2.55

Rotational constants (GHz): 0.385, 0.162, 0.140

## Nc1ccc(/C=C/C=C\CCl)cc1, C11H12ClN

25
Nc1ccc(/C=C/C=C\CCl)cc1
H -1.15 -5.15 -0.81
H -1.54 -3.45 -0.55
H -1.39 4.94 -1.24
N -0.61 4.83 -0.62
Cl -2.29 -4.81 1.20
C 0.23 -4.13 0.47
C 1.09 3.22 0.00
C 0.56 0.85 0.14
C 1.46 1.91 0.28
H 2.02 -0.59 0.81
C 0.84 -2.94 0.61
C -0.21 3.51 -0.41
C -0.75 1.16 -0.27
H 0.14 5.46 -0.86
C -1.13 -4.34 -0.09
H 1.84 -2.94 1.02
C 0.30 -1.64 0.27
C -1.12 2.46 -0.54
H 0.75 -5.03 0.79
H -2.14 2.68 -0.85
H -0.72 -1.59 -0.11
H 2.47 1.70 0.60
H -1.48 0.38 -0.38
H 1.81 4.02 0.12
C 1.00 -0.51 0.43

Rotational constants (GHz): 1.869, 0.215, 0.197

## Nc1ccc(/C=C\C=C/CCl)cc1, C11H12ClN

25
Nc1ccc(/C=C\C=C/CCl)cc1
C 1.19 3.04 0.25
H -1.41 -0.91 0.40
N -0.01 4.49 -1.28
C 0.28 3.21 -0.79
H -0.38 -0.05 -1.44
H 0.12 5.23 -0.61
C 1.52 1.76 0.69
C -0.28 2.08 -1.39
H 2.34 -0.79 0.97
H -2.70 -2.90 0.27
C -1.07 -4.36 0.39
C 0.94 0.62 0.12
H -1.55 -4.99 -0.34
H 0.00 -4.38 0.24
C 0.04 0.81 -0.94
C 0.54 -1.80 0.72
H 2.23 1.65 1.49
Cl -1.37 -5.14 1.98
H 1.65 3.90 0.71
H -0.96 2.20 -2.22
C -0.89 -1.85 0.47
C -1.62 -2.98 0.37
H -0.90 4.57 -1.75
C 1.31 -0.70 0.62
H 1.01 -2.70 1.09

Rotational constants (GHz): 2.424, 0.219, 0.208

## Nc1ccc(/C=C\C=C\CCl)cc1, C11H12ClN

25
Nc1ccc(/C=C\C=C\CCl)cc1
C -2.11 -1.70 -1.58
C 1.76 2.36 1.88
H 0.03 3.56 1.55
H 1.20 -2.08 -2.18
Cl 1.88 5.02 1.42
C 2.13 0.15 0.88
C 0.98 3.60 2.08
H -3.37 -2.62 -2.88
C -0.93 -2.05 -2.24
C 1.73 -0.94 0.18
H -0.98 -2.51 -3.22
C -0.78 -0.86 0.26
H 3.14 0.15 1.27
N -3.35 -1.89 -2.19
H -2.92 -0.86 0.22
H 0.40 1.45 0.58
C 1.35 1.35 1.10
H -0.74 -0.44 1.25
C 0.30 -1.80 -1.65
H 0.82 3.83 3.12
H 2.47 -1.71 0.00
H 2.71 2.29 2.40
C 0.41 -1.18 -0.40
H -4.12 -1.98 -1.55
C -2.02 -1.11 -0.31

Rotational constants (GHz): 1.408, 0.241, 0.220

## O=C(CC(F)F)/N=C/Br, C4H4BrF2NO

13
O=C(CC(F)F)/N=C/Br
Br 1.16 3.49 2.28
H -1.85 -0.37 -0.06
H -0.86 0.60 -1.14
C -0.85 -0.27 -0.49
C 1.11 1.81 1.45
F 0.61 -1.27 -2.02
N 0.02 1.23 1.22
C 0.12 -0.07 0.65
H 2.10 1.42 1.21
H -0.37 -2.39 -0.70
O 0.84 -0.93 1.08
F -1.52 -1.73 -2.18
C -0.52 -1.50 -1.30

Rotational constants (GHz): 3.874, 0.319, 0.313

## O=C(CC(F)F)/N=C\Br, C4H4BrF2NO

13
O=C(CC(F)F)/N=C\Br
O 0.88 -1.41 0.84
C -2.07 -1.49 -0.07
H -3.11 -1.76 0.09
F 1.78 2.44 -0.27
H 2.35 0.70 0.52
C 0.18 0.82 0.26
C -0.01 -0.63 0.63
Br -1.49 -1.86 -1.84
F 1.83 0.56 -1.39
N -1.37 -0.98 0.83
C 1.60 1.09 -0.17
H -0.06 1.43 1.12
H -0.49 1.09 -0.55

Rotational constants (GHz): 1.981, 0.574, 0.506